# Isomers (calculated, isolated molecules, 298.15 K)

## C14H24 (±0.2 kcal/mol)

isomer                                    enthalpy above the lowest of these (kcal/mol)
C1CC[C@@H]2C[C@@H]3CCCC[C@@H]3[C@H]2CC1   1.7
C1CC[C@@H]2C[C@H]3CCCC[C@@H]3[C@@H]2CC1   2.1
C1CC[C@@H]2C[C@@H]3CCCC[C@@H]3[C@@H]2CC1  3.9
C1CC[C@@H]2C[C@H]3CCCC[C@@H]3[C@H]2CC1    0.0

## C18H20 (±0.8 kcal/mol)

isomer                               enthalpy above the lowest of these (kcal/mol)
c1ccc(C[C@@H]2CCC[C@H]2c2ccccc2)cc1  0.0
Cc1ccc([C@@H]2CC[C@H]2Cc2ccccc2)cc1  15.1

## C6H10N4O3S (±0.2 kcal/mol)

isomer                   enthalpy above the lowest of these (kcal/mol)
NNc1nc(CCO)oc1/C(S)=N/O  0.0
NNc1nc(CCO)oc1/C(S)=N\O  5.5